Isomers, calculated (isolated molecules, 298.15 K)

C12H8N4O (±0.3 kcal/mol):

isomer,ΔH relative to the lowest isomer listed (kcal/mol)
C(=N\c1cnc2ccccc2n1)/c1ccno1,0.0
C(=N/c1cnc2ccccc2n1)/c1ccno1,4.3

C10H12BNO5 (±0.3 kcal/mol):

isomer,ΔH relative to the lowest isomer listed (kcal/mol)
COc1ccc(CC(=O)O/N=C/B(O)O)cc1,0.0
COc1ccc(CC(=O)O/N=C\B(O)O)cc1,0.8

C10H20N2OS (±0.6 kcal/mol):

isomer,ΔH relative to the lowest isomer listed (kcal/mol)
CC(=O)N([C@@H]1CCNC1)C(C)(C)CS,0.0
CCO[C@@H]1CN[C@@H]2C[C@@H](C)[C@@H](N)S[C@H]21,3.0
C1CNCS[C@@H]2COCNCC[C@@H]2C1,21.7
NN[C@@H]1CSCCC[C@H]2CCOC[C@H]21,28.6
CC(C)[C@@H]1SCCCCCN1/C=N/O,32.8
CC[C@@](C)(/C=N/O)N1CCC[C@@H]1SC,37.1

C14H21N5O4S (±0.3 kcal/mol):

isomer,ΔH relative to the lowest isomer listed (kcal/mol)
CO[C@@]12CN[C@](CN)(S(=O)(=O)CNC(=O)c3ccnnc3)C[C@@H]1C2,0.0
CO[C@@]12CN[C@@](CN)(S(=O)(=O)CNC(=O)c3ccnnc3)C[C@@H]1C2,2.8
CO[C@@]12CN[C@](CN)(S(=O)(=O)CNC(=O)c3ccnnc3)C[C@H]1C2,28.6

C19H30N4O (±0.3 kcal/mol):

isomer,ΔH relative to the lowest isomer listed (kcal/mol)
CO[C@@H]1CC[C@@H](N[C@]23CCCC[C@@H]2NCCC3)Cc2cnncc21,0.0
CO[C@@H]1CC[C@@H](N[C@@]23CCCC[C@H]2NCCC3)Cc2cnncc21,2.8
CO[C@@H]1CC[C@H](N[C@@]23CCCC[C@@H]2NCCC3)Cc2cnncc21,3.5
CO[C@@H]1CC[C@@H](N[C@@]23CCCC[C@@H]2NCCC3)Cc2cnncc21,7.9

C6H7N (±0.3 kcal/mol):

isomer,ΔH relative to the lowest isomer listed (kcal/mol)
Cc1ccncc1,0.0
N#C[C@@H]1C=CCC1,16.0
C=CC(=C)CC#N,27.8
N#CCC1=CCC1,38.7
C#CCCCC#N,42.5
C#CC/N=C/C=C,68.0
C#CCC#CCN,84.0
CC#CC1=C[C@@H]1N,91.0

C15H11Cl2N (±0.3 kcal/mol):

isomer,ΔH relative to the lowest isomer listed (kcal/mol)
Clc1ccc(/C=C/C=N/c2ccc(Cl)cc2)cc1,0.0
Clc1ccc(/C=C/C=N\c2ccc(Cl)cc2)cc1,2.5
Clc1ccc(/C=C\C=N\c2ccc(Cl)cc2)cc1,3.1
Clc1ccc(/C=C\C=N/c2ccc(Cl)cc2)cc1,5.4

C7H11NO3 (±0.5 kcal/mol):

isomer,ΔH relative to the lowest isomer listed (kcal/mol)
CC(=O)CC/C(O)=C/C(N)=O,0.0
CN(C)CC(=C=O)CC(=O)O,33.9
C#CCC(O)(O)CNC(C)=O,36.8
O=C(CC1CCC1)O/N=C\O,62.4